Calculated bond lengths and angles (gas phase, atoms numbered as in the SMILES, hydrogens last)

CS(=O)(=O)CC(=O)OC(=O)CC=O

bond,length (Å)
C1-S2,1.761
S2=O3,1.432
S2=O4,1.431
S2-C5,1.796
C5-C6,1.504
C6=O7,1.192
C6-O8,1.366
O8-C9,1.395
C9=O10,1.186
C9-C11,1.501
C11-C12,1.512
C12=O13,1.205

angle,value (degrees)
C1-S2-O3,108.6
C1-S2-O4,109.0
C1-S2-C5,103.7
O3-S2-O4,120.2
O3-S2-C5,108.3
O4-S2-C5,105.8
S2-C5-C6,112.3
C5-C6-O7,125.0
C5-C6-O8,109.3
O7-C6-O8,125.6
C6-O8-C9,119.4
O8-C9-O10,123.7
O8-C9-C11,108.8
O10-C9-C11,127.5

c1cc(/N=N/[C@@H]2CC[C@@H]3CCNC[C@@H]32)ncn1

bond,length (Å)
C1:C2,1.384
C2:C3,1.390
C3-N4,1.433
N4=N5,1.245
N5-C6,1.457
C6-C7,1.539
C7-C8,1.544
C8-C9,1.540
C9-C10,1.526
C10-C11,1.521
C11-N12,1.458
N12-C13,1.457
C13-C14,1.526
C3:N15,1.326
N15:C16,1.334
C16:N17,1.331
N17:C1,1.337
C14-C6,1.532
C14-C9,1.536

angle,value (degrees)
C2-C1-N17,122.6
C1-C2-C3,116.0
C2-C3-N4,122.6
C2-C3-N15,122.9
N4-C3-N15,114.4
C3-N4-N5,112.2
N4-N5-C6,112.8
N5-C6-C7,110.6
N5-C6-C14,111.9
C7-C6-C14,104.6
C6-C7-C8,105.4
C7-C8-C9,105.8
C8-C9-C10,115.2
C8-C9-C14,103.9

CC(=O)N[C@@H](C)c1cccc2nonc12

bond,length (Å)
C1-C2,1.508
C2=O3,1.219
C2-N4,1.364
N4-C5,1.452
C5-C6,1.523
C5-C7,1.508
C7:C8,1.362
C8:C9,1.440
C9:C10,1.361
C10:C11,1.424
C11:N12,1.316
N12:O13,1.364
O13:N14,1.367
N14:C15,1.317
C15:C7,1.431
C15:C11,1.424

angle,value (degrees)
C1-C2-O3,122.4
C1-C2-N4,115.4
O3-C2-N4,122.2
C2-N4-C5,120.6
N4-C5-C6,109.8
N4-C5-C7,110.9
C6-C5-C7,112.0
C5-C7-C8,123.6
C5-C7-C15,121.1
C8-C7-C15,115.3
C7-C8-C9,123.0
C8-C9-C10,122.5
C9-C10-C11,116.2
C10-C11-N12,130.0